**Tautomers, calculated (isolated molecules, 298.15 K, ±0.014 to 0.03 eV)**

tautomer A	tautomer B	ΔH (A to B) (eV)	ΔG (A to B) (eV)
c1nc2cnn[nH]c-2n1	c1nc2cnnnc2[nH]1	-0.222	-0.227
c1nc2c[nH]nnc-2n1	c1nc2cnnnc2[nH]1	-0.323	-0.328
c1nc2cn[nH]nc-2n1	c1nc2cnnnc2[nH]1	-0.120	-0.131
c1nc2nnncc2[nH]1	c1nc2cnnnc2[nH]1	-0.152	-0.150
OC=CN=C(O)Cc1ccccc1	O=CCNC(=O)Cc1ccccc1	-0.719	-0.749
O=CCNC(O)=Cc1ccccc1	O=CCNC(=O)Cc1ccccc1	-0.934	-0.955
O=CCN=C(O)Cc1ccccc1	O=CCNC(=O)Cc1ccccc1	-0.675	-0.706
OC=CNC(O)=Cc1ccccc1	O=CCNC(=O)Cc1ccccc1	-1.236	-1.213
COCNC(=O)OC=C(O)OC	COCNC(=O)OCC(=O)OC	-1.195	-1.195
COCN=C(O)OCC(=O)OC	COCNC(=O)OCC(=O)OC	-0.848	-0.853
COCN=C(O)OC=C(O)OC	COCNC(=O)OCC(=O)OC	-1.954	-1.982
CC(C)(C)C(Oc1ccccc1)c1n[nH]nc1O	CC(C)(C)C(Oc1ccccc1)c1nn[nH]c1O	0.150	0.147
CC(C)(C)C(Oc1ccccc1)C1N=NN=C1O	CC(C)(C)C(Oc1ccccc1)c1nn[nH]c1O	-0.857	-0.856
CC(C)(C)C(Oc1ccccc1)c1n[nH][nH]c1=O	CC(C)(C)C(Oc1ccccc1)c1nn[nH]c1O	-0.336	-0.329
CC(C)(C)C(Oc1ccccc1)c1[nH]nnc1O	CC(C)(C)C(Oc1ccccc1)c1nn[nH]c1O	0.016	0.026
CS(=O)(=O)C1=C2C=CC(C(=O)O)C=C2N=C1	CS(=O)(=O)c1c[nH]c2cc(C(=O)O)ccc12	-1.667	-1.652
CS(=O)(=O)C1=c2ccc(=C(O)O)cc2N=C1	CS(=O)(=O)c1c[nH]c2cc(C(=O)O)ccc12	-1.806	-1.802
ClC1=CNC(=Cc2ccccc2)C=N1	Clc1cnc(Cc2ccccc2)cn1	-0.803	-0.798
OC=C(O)C(O)[SiH3]	O=CC(O)C(O)[SiH3]	-0.240	-0.232
OCC(O)=C(O)[SiH3]	O=CC(O)C(O)[SiH3]	-0.099	-0.097
O=C([SiH3])C(O)CO	O=CC(O)C(O)[SiH3]	0.024	0.036
O=C(CO)C(O)[SiH3]	O=CC(O)C(O)[SiH3]	0.211	0.220